Relaxed molecules: calculated positions (Å); atoms in no particular order

{"atoms": ["H", "H", "H", "H", "H", "H", "Si", "Cl", "H", "N", "C", "H", "H", "O", "C", "C", "H", "C", "C", "C", "H", "H", "C", "C", "C", "C", "H", "H", "C", "C", "C"],
 "positions": [[0.056, 2.985, 1.07], [-3.082, 2.233, -0.448], [-1.362, 0.681, 3.009], [-2.113, -2.425, 0.062], [-0.364, -3.69, -1.131], [3.565, 0.937, -1.201], [-2.043, -0.156, 1.994], [2.467, -3.492, -1.051], [2.661, -1.481, 0.935], [2.799, 0.773, -1.833], [-0.856, 0.843, -1.375], [0.918, -0.198, 2.126], [-2.296, 2.756, 1.046], [-2.879, 0.778, 0.936], [1.544, 1.087, -1.314], [0.144, 2.299, 0.236], [2.286, 2.452, 0.168], [1.614, -1.679, 0.756], [1.239, -2.641, -0.168], [-0.098, -2.927, -0.413], [2.857, -0.141, -2.252], [-1.736, 0.379, -1.804], [-1.071, -2.208, 0.267], [0.623, -0.967, 1.423], [-1.002, 1.721, -0.299], [-0.734, -1.205, 1.185], [0.488, -0.172, -2.699], [-3.07, -1.013, 2.608], [0.393, 0.524, -1.876], [1.406, 1.996, -0.266], [-2.353, 1.95, 0.311]]}

Bonds of each atom but hydrogen, with their lengths:
Si7: H3 1.481, O14 1.640, C26 1.862, H28 1.472
Cl8: C19 1.735
N10: H6 1.007, C15 1.394, H21 1.007
C11: H22 1.083, C25 1.396, C29 1.383
O14: Si7 1.640, C31 1.429
C15: N10 1.394, C29 1.399, C30 1.394
C16: H1 1.083, C25 1.391, C30 1.392
C18: H9 1.080, C19 1.386, C24 1.391
C19: Cl8 1.735, C18 1.386, C20 1.389
C20: H5 1.081, C19 1.389, C23 1.388
C23: H4 1.084, C20 1.388, C26 1.401
C24: H12 1.083, C18 1.391, C26 1.398
C25: C11 1.396, C16 1.391, C31 1.500
C26: Si7 1.862, C23 1.401, C24 1.398
C29: C11 1.383, C15 1.399, H27 1.082
C30: C15 1.394, C16 1.392, H17 1.082
C31: H2 1.090, H13 1.092, O14 1.429, C25 1.500

Aromatic bonds: C11:C25, C11:C29, C15:C29, C15:C30, C16:C25, C16:C30, C18:C19, C18:C24, C19:C20, C20:C23, C23:C26, C24:C26

SMILES: Nc1ccc(CO[SiH2]c2ccc(Cl)cc2)cc1

Atoms in the order of the SMILES: N10, C15, C30, C16, C25, C31, O14, Si7, C26, C23, C20, C19, Cl8, C18, C24, C11, C29

---

{"atoms": ["H", "H", "H", "C", "C", "H", "H", "H", "C", "H", "O", "C", "H", "C", "C", "N", "H", "H", "C", "H", "H", "H"],
 "positions": [[-1.318, -2.767, -0.559], [0.232, -1.493, 1.78], [-0.594, -3.124, 1.791], [-0.259, -0.888, -0.877], [-1.871, -1.43, 1.102], [1.359, 1.465, 1.853], [0.608, -1.375, -1.339], [-2.786, -1.973, 1.281], [-0.564, -2.117, 1.405], [-0.922, -0.577, -1.692], [1.205, 2.286, -0.046], [0.781, 1.187, -0.705], [-0.174, 2.272, 1.505], [1.141, 1.241, -2.158], [0.902, 2.313, 1.346], [0.162, 0.263, -0.098], [1.31, 3.248, 1.713], [1.776, 0.393, -2.415], [-0.985, -1.892, -0.016], [1.665, 2.163, -2.385], [0.243, 1.173, -2.769], [-1.909, -0.368, 1.283]]}

Bonds of each atom but hydrogen, with their lengths:
C4: H7 1.096, H10 1.096, N16 1.452, C19 1.509
C5: H8 1.079, C9 1.507, C19 1.499, H22 1.078
C9: H2 1.079, H3 1.079, C5 1.507, C19 1.499
O11: C12 1.350, C15 1.425
C12: O11 1.350, C14 1.498, N16 1.267
C14: C12 1.498, H18 1.090, H20 1.085, H21 1.088
C15: H6 1.089, O11 1.425, H13 1.088, H17 1.084
N16: C4 1.452, C12 1.267
C19: H1 1.082, C4 1.509, C5 1.499, C9 1.499

Double bond: C12=N16

C12=N16 E: O11 and C4 on opposite sides

SMILES: CO/C(C)=N/CC1CC1

Atoms in the order of the SMILES: C15, O11, C12, C14, N16, C4, C19, C9, C5